**Heats of reaction, calculated (isolated molecules, 298.15 K, ±0.3 to 1.1 kcal/mol)**

| reaction | type | ΔH (kcal/mol) | Gibbs energy of reaction (kcal/mol) |
| --- | --- | --- | --- |
| BCO → BC=O + [H][H] (hydrogen) | loss of hydrogen from the alcohol | 24.1 | 15.1 |
| O=[N+]([O-])c1ccc2ccc(F)nc2c1 + ClCl (chlorine) → O=[N+]([O-])c1ccc2cc(Cl)c(F)nc2c1 + Cl (hydrogen chloride) | chlorination of the aromatic ring | -25.5 | -25.0 |
| O=[N+]([O-])c1ccc2ccc(F)nc2c1 + O[N+](=O)[O-] (nitric acid) → O=[N+]([O-])c1ccc2cc([N+](=O)[O-])c(F)nc2c1 + O (water) | nitration of the aromatic ring with nitric acid | -20.1 | -18.7 |
| O=[N+]([O-])c1ccc2ccc(F)nc2c1 + O[N+](=O)[O-] (nitric acid) → O=[N+]([O-])c1ccc2c([N+](=O)[O-])cc(F)nc2c1 + O (water) | nitration of the aromatic ring with nitric acid | -22.0 | -20.7 |
| O=[N+]([O-])c1ccc2ccc(F)nc2c1 + ClCl (chlorine) → O=[N+]([O-])c1ccc2ccc(F)nc2c1Cl + Cl (hydrogen chloride) | chlorination of the aromatic ring | -19.9 | -19.7 |
| O=[N+]([O-])c1ccc2ccc(F)nc2c1 + 3 [H][H] (hydrogen) → Nc1ccc2ccc(F)nc2c1 + 2 O (water) | reduction of the nitro group with hydrogen | -112.1 | -108.8 |
| N#Cc1cc(O)[nH]n1 + C (methane) → C#N (hydrogen cyanide) + Cc1cc(O)[nH]n1 | exchange of groups with methane | 5.7 | 4.8 |
| N#Cc1cc(O)[nH]n1 + ClCl (chlorine) → N#Cc1n[nH]c(O)c1Cl + Cl (hydrogen chloride) | chlorination of the aromatic ring | -25.0 | -24.5 |
| N#Cc1cc(O)[nH]n1 + O[N+](=O)[O-] (nitric acid) → N#Cc1n[nH]c(O)c1[N+](=O)[O-] + O (water) | nitration of the aromatic ring with nitric acid | -29.1 | -27.1 |
| N#Cc1cc(O)[nH]n1 + O (water) → NC(=O)c1cc(O)[nH]n1 | addition of water to the C≡N bond | -22.7 | -11.8 |
| c1ncc2c(n1)CNCC2 + ClCl (chlorine) → Clc1ncc2c(n1)CNCC2 + Cl (hydrogen chloride) | chlorination of the aromatic ring | -30.4 | -29.8 |
| c1ncc2c(n1)CNCC2 + ClCl (chlorine) → ClC1CNCc2ncncc21 + Cl (hydrogen chloride) | chlorination of a saturated carbon | -30.5 | -29.9 |
| c1ncc2c(n1)CNCC2 + ClCl (chlorine) → ClC1NCCc2cncnc21 + Cl (hydrogen chloride) | chlorination of a saturated carbon | -34.2 | -33.5 |
| c1ncc2c(n1)CNCC2 + O[N+](=O)[O-] (nitric acid) → O=[N+]([O-])c1ncc2c(n1)CNCC2 + O (water) | nitration of the aromatic ring with nitric acid | -26.2 | -25.0 |
| c1ncc2c(n1)CNCC2 + ClCl (chlorine) → Clc1ncnc2c1CCNC2 + Cl (hydrogen chloride) | chlorination of the aromatic ring | -32.2 | -31.5 |
| c1ncc2c(n1)CNCC2 + O[N+](=O)[O-] (nitric acid) → O=[N+]([O-])c1ncnc2c1CCNC2 + O (water) | nitration of the aromatic ring with nitric acid | -27.0 | -25.6 |
| CCC1CC(C#N)CO1 + C (methane) → CC (ethane) + CC1CC(C#N)CO1 | exchange of groups with methane | 2.8 | 1.8 |
| CCC1CC(C#N)CO1 + O (water) → CCC1CC(C(N)=O)CO1 | addition of water to the C≡N bond | -18.9 | -7.3 |
| CCC1CC(C#N)CO1 + ClCl (chlorine) → CCC1OCC(C#N)C1Cl + Cl (hydrogen chloride) | chlorination of a saturated carbon | -27.9 | -27.2 |
| CCC1CC(C#N)CO1 + ClCl (chlorine) → CCC1CC(Cl)(C#N)CO1 + Cl (hydrogen chloride) | chlorination of a saturated carbon | -25.2 | -24.7 |
| N=C(CCC(=O)O)OCc1ccncc1 + ClCl (chlorine) → N=C(CCC(=O)O)OC(Cl)c1ccncc1 + Cl (hydrogen chloride) | chlorination of a saturated carbon | -28.6 | -28.1 |
| N=C(CCC(=O)O)OCc1ccncc1 → CCC(=N)OCc1ccncc1 + O=C=O (carbon dioxide) | loss of carbon dioxide | -6.0 | -18.1 |
| N=C(CCC(=O)O)OCc1ccncc1 + O[N+](=O)[O-] (nitric acid) → N=C(CCC(=O)O)OCc1ccnc([N+](=O)[O-])c1 + O (water) | nitration of the aromatic ring with nitric acid | -28.2 | -26.8 |
| N=C(CCC(=O)O)OCc1ccncc1 + [H][H] (hydrogen) → NC(CCC(=O)O)OCc1ccncc1 | hydrogenation of the C=N bond | -14.0 | -5.5 |
| N=C(CCC(=O)O)OCc1ccncc1 + C (methane) → CC(=N)OCc1ccncc1 + CCC(=O)O (propionic acid) | exchange of groups with methane | 2.4 | -1.7 |
| N=C(CCC(=O)O)OCc1ccncc1 + ClCl (chlorine) → N=C(CC(Cl)C(=O)O)OCc1ccncc1 + Cl (hydrogen chloride) | chlorination of a saturated carbon | -24.2 | -24.3 |
| N=C(CCC(=O)O)OCc1ccncc1 + CO (methanol) → COC(=O)CCC(=N)OCc1ccncc1 + O (water) | esterification with methanol | -4.8 | -3.4 |
| N=C(CCC(=O)O)OCc1ccncc1 + ClCl (chlorine) → N=C(CCC(=O)O)OCc1ccnc(Cl)c1 + Cl (hydrogen chloride) | chlorination of the aromatic ring | -30.0 | -30.4 |
| O=C(CS(=O)(=O)c1cscn1)NC1CCCCC1 + ClCl (chlorine) → O=C(CS(=O)(=O)c1cscn1)NC1CCC(Cl)CC1 + Cl (hydrogen chloride) | chlorination of a saturated carbon | -32.1 | -31.6 |
| O=C(CS(=O)(=O)c1cscn1)NC1CCCCC1 + ClCl (chlorine) → O=C(NC1CCCCC1)C(Cl)S(=O)(=O)c1cscn1 + Cl (hydrogen chloride) | chlorination of a saturated carbon | -21.7 | -21.5 |
| O=C(CS(=O)(=O)c1cscn1)NC1CCCCC1 + C (methane) → CC(=O)NC1CCCCC1 (acetamidocyclohexane) + CS(=O)(=O)c1cscn1 | exchange of groups with methane | 5.3 | 0.5 |
| O=C(CS(=O)(=O)c1cscn1)NC1CCCCC1 + O[N+](=O)[O-] (nitric acid) → O=C(CS(=O)(=O)c1csc([N+](=O)[O-])n1)NC1CCCCC1 + O (water) | nitration of the aromatic ring with nitric acid | -21.0 | -19.4 |
| O=C(CS(=O)(=O)c1cscn1)NC1CCCCC1 + O (water) → NC1CCCCC1 (aminocyclohexane) + O=C(O)CS(=O)(=O)c1cscn1 | hydrolysis of the C(=O)-N bond | 11.5 | 9.1 |
| O=C(CS(=O)(=O)c1cscn1)NC1CCCCC1 + ClCl (chlorine) → O=C(CS(=O)(=O)c1csc(Cl)n1)NC1CCCCC1 + Cl (hydrogen chloride) | chlorination of the aromatic ring | -24.9 | -24.6 |
| O=C(CS(=O)(=O)c1cscn1)NC1CCCCC1 + O[N+](=O)[O-] (nitric acid) → O=C(CS(=O)(=O)c1ncsc1[N+](=O)[O-])NC1CCCCC1 + O (water) | nitration of the aromatic ring with nitric acid | -13.6 | -11.6 |
| O=C(CS(=O)(=O)c1cscn1)NC1CCCCC1 + ClCl (chlorine) → O=C(CS(=O)(=O)c1ncsc1Cl)NC1CCCCC1 + Cl (hydrogen chloride) | chlorination of the aromatic ring | -21.5 | -20.4 |
| CC(=O)C(=Cc1ccco1)C1CC1 + Cl (hydrogen chloride) → CC(=O)C(C1CC1)C(Cl)c1ccco1 | addition of hydrogen chloride to the C=C bond | -8.7 | 1.7 |
| CC(=O)C(=Cc1ccco1)C1CC1 + ClCl (chlorine) → CC(=O)C(=Cc1ccc(Cl)o1)C1CC1 + Cl (hydrogen chloride) | chlorination of the aromatic ring | -26.5 | -25.9 |
| CC(=O)C(=Cc1ccco1)C1CC1 + ClCl (chlorine) → CC(=O)C(=Cc1ccco1)C1CC1Cl + Cl (hydrogen chloride) | chlorination of a saturated carbon | -29.2 | -28.5 |
| CC(=O)C(=Cc1ccco1)C1CC1 + O (water) → CC(=O)C(C1CC1)C(O)c1ccco1 | addition of water to the C=C bond | -5.8 | 5.9 |
| CC(=O)C(=Cc1ccco1)C1CC1 + BrBr (bromine) → CC(=O)C(Br)(C1CC1)C(Br)c1ccco1 | addition of bromine to the C=C bond | -20.2 | -7.9 |
| CC(=O)C(=Cc1ccco1)C1CC1 + C#N (hydrogen cyanide) → CC(O)(C#N)C(=Cc1ccco1)C1CC1 | addition of hydrogen cyanide to the carbonyl group | -6.8 | 5.4 |
| CC(=O)C(=Cc1ccco1)C1CC1 + Br (hydrogen bromide) → CC(=O)C(Br)(Cc1ccco1)C1CC1 | addition of hydrogen bromide to the C=C bond | -12.9 | -1.7 |
| CC(=O)C(=Cc1ccco1)C1CC1 + [H][H] (hydrogen) → CC(=O)C(Cc1ccco1)C1CC1 | hydrogenation of the C=C bond | -25.5 | -17.3 |